**Computed torsional profiles (isolated molecules, the rest relaxed at each angle, atoms numbered as in the SMILES, hydrogens last, machine-learned potential, ±0.4 kJ/mol)**

FC[C@@H]1CS1:

| F1-C2-C3-C4 angle (degrees) | energy (kJ/mol) |
| --- | --- |
| 0 | 13 |
| 15 | 10 |
| 30 | 8 |
| 45 | 11 |
| 60 | 17 |
| 75 | 23 |
| 90 | 25 |
| 105 | 22 |
| 120 | 14 |
| 135 | 7 |
| 150 | 4 |
| 165 | 4 |
| 180 | 9 |
| 195 | 14 |
| 210 | 18 |
| 225 | 16 |
| 240 | 10 |
| 255 | 3 |
| 270 | 0 |
| 285 | 1 |
| 300 | 5 |
| 315 | 11 |
| 330 | 15 |
| 345 | 16 |

C[C@@H](Br)CC=O:

| C2-C4-C5-O6 angle (degrees) | energy (kJ/mol) |
| --- | --- |
| 0 | 0 |
| 15 | 0 |
| 30 | 3 |
| 45 | 6 |
| 60 | 8 |
| 75 | 9 |
| 90 | 9 |
| 105 | 9 |
| 120 | 10 |
| 135 | 11 |
| 150 | 12 |
| 165 | 12 |
| 180 | 11 |
| 195 | 9 |
| 210 | 8 |
| 225 | 6 |
| 240 | 6 |
| 255 | 7 |
| 270 | 8 |
| 285 | 9 |
| 300 | 11 |
| 315 | 10 |
| 330 | 6 |
| 345 | 2 |

CSC1CCCC1:

| C1-S2-C3-C4 angle (degrees) | energy (kJ/mol) |
| --- | --- |
| 0 | 15 |
| 15 | 13 |
| 30 | 8 |
| 45 | 3 |
| 60 | 0 |
| 75 | 1 |
| 90 | 3 |
| 105 | 7 |
| 120 | 9 |
| 135 | 7 |
| 150 | 4 |
| 165 | 1 |
| 180 | 0 |
| 195 | 1 |
| 210 | 4 |
| 225 | 7 |
| 240 | 9 |
| 255 | 7 |
| 270 | 3 |
| 285 | 1 |
| 300 | 0 |
| 315 | 3 |
| 330 | 8 |
| 345 | 13 |

C1=C([C@@H]2CO2)CC1:

| C1-C2-C3-C4 angle (degrees) | energy (kJ/mol) |
| --- | --- |
| 0 | 9 |
| 15 | 10 |
| 30 | 9 |
| 45 | 6 |
| 60 | 5 |
| 75 | 5 |
| 90 | 7 |
| 105 | 10 |
| 120 | 14 |
| 135 | 15 |
| 150 | 13 |
| 165 | 8 |
| 180 | 3 |
| 195 | 1 |
| 210 | 0 |
| 225 | 1 |
| 240 | 4 |
| 255 | 8 |
| 270 | 11 |
| 285 | 12 |
| 300 | 10 |
| 315 | 8 |
| 330 | 8 |
| 345 | 8 |